Reaction thermochemistry (calculated, isolated molecules, 298.15 K, ±3 kJ/mol)

reaction	type	reaction enthalpy (kJ/mol)
CC + O=CNN1CCN(C=O)CC1 = CC(=O)NN1CCN(C=O)CC1 + C	reverse of the exchange of groups with methane	-35.6